## Computed reaction thermochemistry (gas phase, 298.15 K, machine-learned potential, ±0.7 kcal/mol)

reaction	heat of reaction (kcal/mol)
COc1ncco1 + nitric acid, O[N+](=O)[O-] ⇌ COc1ncc([N+](=O)[O-])o1 + water, O	-23.5
C[Si](C)(C)c1ccc2nc(Cl)nnc2c1 + nitric acid, O[N+](=O)[O-] ⇌ C[Si](C)(C)c1ccc2nc(Cl)nnc2c1[N+](=O)[O-] + water, O	-22.6
[N-]=[N+]=NC(=O)c1ccc(O)cc1 + acetylene, C#C ⇌ O=C(c1ccc(O)cc1)n1ccnn1	-56.8
C=CC(CCO)OC#N ⇌ C=CC(C=C)OC#N + water, O	11.3
CC(C)CC(=S)Cc1ccccc1 + chlorine, ClCl ⇌ CC(C)CC(=S)Cc1ccc(Cl)cc1 + hydrogen chloride, Cl	-29.3
CC(F)N(C)C + methane, C ⇌ ethane, CC + CN(C)CF	6.4